## Computed conformers (isolated molecules, atoms numbered as in the SMILES, hydrogens last, ±0.4 kJ/mol)

### COC(=O)[C@H](N)C(=O)NCC(F)F

| conformer | shape | relative energy (kJ/mol) |
| --- | --- | --- |
| 1 | C1-O2-C3-O4 5°; O2-C3-C5-N6 -146°; C3-C5-N6-H18 82°; C3-C5-C7-O8 -34°; C5-C7-N9-C10 -178° | 0.0 |
| 2 | C1-O2-C3-O4 5°; O2-C3-C5-N6 -146°; C3-C5-N6-H18 83°; C3-C5-C7-O8 -40°; C5-C7-N9-C10 178° | 0.4 |
| 3 | C1-O2-C3-O4 0°; O2-C3-C5-N6 167°; C3-C5-N6-H18 26°; C3-C5-C7-O8 -88°; C5-C7-N9-C10 178° | 4.0 |
| 4 | C1-O2-C3-O4 3°; O2-C3-C5-N6 -161°; C3-C5-N6-H18 -136°; C3-C5-C7-O8 123°; C5-C7-N9-C10 177°; hydrogen bond N6-H···O8 2.19 Å; hydrogen bond N6-H···O4 2.23 Å | 4.2 |
| 5 | C1-O2-C3-O4 6°; O2-C3-C5-N6 -146°; C3-C5-N6-H18 85°; C3-C5-C7-O8 -40°; C5-C7-N9-C10 174° | 5.2 |

### COC(=O)[C@H](N)C(=O)NCC(N)=O

| conformer | shape | relative energy (kJ/mol) |
| --- | --- | --- |
| 1 | C1-O2-C3-O4 5°; O2-C3-C5-N6 -145°; C3-C5-N6-H18 -33°; C3-C5-C7-O8 -41°; C5-C7-N9-C10 -179°; hydrogen bond N12-H···O8 2.02 Å | 0.0 |
| 2 | C1-O2-C3-O4 -3°; O2-C3-C5-N6 58°; C3-C5-N6-H18 77°; C3-C5-C7-O8 -39°; C5-C7-N9-C10 -179°; hydrogen bond N12-H···O8 2.03 Å | 5.6 |

### COC(=O)[C@H](N)C(=O)NCC1CC1

| conformer | shape | relative energy (kJ/mol) |
| --- | --- | --- |
| 1 | C1-O2-C3-O4 6°; O2-C3-C5-N6 -145°; C3-C5-N6-H18 -36°; C3-C5-C7-O8 -39°; C5-C7-N9-C10 178° | 0.0 |
| 2 | C1-O2-C3-O4 6°; O2-C3-C5-N6 -145°; C3-C5-N6-H18 82°; C3-C5-C7-O8 -39°; C5-C7-N9-C10 177°; hydrogen bond N9-H···N6 2.15 Å | 1.6 |
| 3 | C1-O2-C3-O4 3°; O2-C3-C5-N6 -160°; C3-C5-N6-H18 -20°; C3-C5-C7-O8 122°; C5-C7-N9-C10 175°; hydrogen bond N6-H···O4 2.23 Å; hydrogen bond N6-H···O8 2.16 Å | 4.4 |
| 4 | C1-O2-C3-O4 0°; O2-C3-C5-N6 170°; C3-C5-N6-H18 145°; C3-C5-C7-O8 -88°; C5-C7-N9-C10 179° | 6.2 |
| 5 | C1-O2-C3-O4 -4°; O2-C3-C5-N6 58°; C3-C5-N6-H18 -44°; C3-C5-C7-O8 -37°; C5-C7-N9-C10 174° | 7.1 |

### COC(=O)[C@H](N)C(=O)NCCCO

| conformer | shape | relative energy (kJ/mol) |
| --- | --- | --- |
| 1 | C1-O2-C3-O4 6°; O2-C3-C5-N6 -145°; C3-C5-N6-H18 83°; C3-C5-C7-O8 -40°; C5-C7-N9-C10 -180°; hydrogen bond N9-H···N6 2.13 Å; hydrogen bond O13-H···O8 1.93 Å | 0.0 |
| 2 | C1-O2-C3-O4 0°; O2-C3-C5-N6 -58°; C3-C5-N6-H18 165°; C3-C5-C7-O8 -85°; C5-C7-N9-C10 -174°; hydrogen bond O13-H···O8 1.92 Å | 14.1 |
| 3 | C1-O2-C3-O4 -3°; O2-C3-C5-N6 20°; C3-C5-N6-H18 -39°; C3-C5-C7-O8 125°; C5-C7-N9-C10 169°; hydrogen bond N9-H···O4 2.16 Å; hydrogen bond O13-H···O4 2.08 Å | 20.0 |
| 4 | C1-O2-C3-O4 -1°; O2-C3-C5-N6 145°; C3-C5-N6-H18 155°; C3-C5-C7-O8 -98°; C5-C7-N9-C10 174° | 22.9 |
| 5 | C1-O2-C3-O4 0°; O2-C3-C5-N6 168°; C3-C5-N6-H18 147°; C3-C5-C7-O8 -89°; C5-C7-N9-C10 178° | 23.9 |

### COC(=O)[C@H](N)C(=O)NCNC(C)=O

| conformer | shape | relative energy (kJ/mol) |
| --- | --- | --- |
| 1 | C1-O2-C3-O4 5°; O2-C3-C5-N6 -146°; C3-C5-N6-H19 -35°; C3-C5-C7-O8 -42°; C5-C7-N9-C10 175° | 0.0 |
| 2 | C1-O2-C3-O4 0°; O2-C3-C5-N6 25°; C3-C5-N6-H19 -159°; C3-C5-C7-O8 138°; C5-C7-N9-C10 177°; hydrogen bond N9-H···O4 2.17 Å | 4.1 |
| 3 | C1-O2-C3-O4 -3°; O2-C3-C5-N6 55°; C3-C5-N6-H19 76°; C3-C5-C7-O8 -32°; C5-C7-N9-C10 -175° | 4.3 |
| 4 | C1-O2-C3-O4 6°; O2-C3-C5-N6 -168°; C3-C5-N6-H19 62°; C3-C5-C7-O8 21°; C5-C7-N9-C10 -18° | 15.9 |